Conformers, calculated (gas phase, atoms numbered as in the SMILES, hydrogens last, ±0.4 kJ/mol)

CC[C@@]12[C@H](S)CCC[C@]1(C=O)C[C@@H](NN)N[C@H]2C:

conformer  shape                                                                                                                                                                                                                                                                                                                                                           relative energy (kJ/mol)
1          C1-C2-C3-C4 -42°; C3-C4-S5-H25 -99°; C8-C9-C10-O11 -115°; C12-C13-N14-N15 177°; C13-N14-N15-H37 -25°; C2 on C3 equatorial; C17 on C3 axial; S5 on C4 equatorial; C10 on C9 axial; C12 on C9 equatorial; C2 on C3 axial; C4 on C3 equatorial; C8 on C9 axial; C10 on C9 equatorial; N14 on C13 equatorial; C18 on C17 equatorial                                 0.00
2          C1-C2-C3-C4 -58°; C3-C4-S5-H25 70°; C8-C9-C10-O11 -100°; C12-C13-N14-N15 53°; C13-N14-N15-H37 -40°; C2 on C3 equatorial; C17 on C3 axial; S5 on C4 equatorial; C10 on C9 axial; C12 on C9 equatorial; C2 on C3 axial; C4 on C3 equatorial; C8 on C9 axial; C10 on C9 equatorial; N14 on C13 equatorial; C18 on C17 equatorial                                   4.28
3          C1-C2-C3-C4 -177°; C3-C4-S5-H25 158°; C8-C9-C10-O11 10°; C12-C13-N14-N15 178°; C13-N14-N15-H37 -26°; C2 on C3 equatorial; C17 on C3 axial; S5 on C4 equatorial; C10 on C9 axial; C12 on C9 equatorial; C2 on C3 axial; C4 on C3 equatorial; C8 on C9 axial; C10 on C9 equatorial; N14 on C13 equatorial; C18 on C17 equatorial                                  6.47
4          C1-C2-C3-C4 -54°; C3-C4-S5-H25 153°; C8-C9-C10-O11 -99°; C12-C13-N14-N15 55°; C13-N14-N15-H37 40°; C2 on C3 equatorial; C17 on C3 axial; S5 on C4 equatorial; C10 on C9 axial; C12 on C9 equatorial; C2 on C3 axial; C4 on C3 equatorial; C8 on C9 axial; C10 on C9 equatorial; N14 on C13 equatorial; C18 on C17 equatorial; hydrogen bond N15-H···N16 2.30 Å  8.57
5          C1-C2-C3-C4 -59°; C3-C4-S5-H25 78°; C8-C9-C10-O11 54°; C12-C13-N14-N15 54°; C13-N14-N15-H37 45°; C2 on C3 equatorial; C17 on C3 axial; S5 on C4 equatorial; C10 on C9 axial; C12 on C9 equatorial; C2 on C3 axial; C4 on C3 equatorial; C8 on C9 axial; C10 on C9 equatorial; N14 on C13 equatorial; C18 on C17 equatorial; hydrogen bond N15-H···N16 2.30 Å    8.92

C=C[C@@H](O/C=C/c1ccncc1)c1cccs1:

conformer  shape                                                                                       relative energy (kJ/mol)
1          C1-C2-C3-O4 -133°; C2-C3-O4-C5 -163°; C3-O4-C5-C6 -4°; C5-C6-C7-C8 -23°; C2-C3-C13-C14 96°  0.00
2          C1-C2-C3-O4 125°; C2-C3-O4-C5 -168°; C3-O4-C5-C6 1°; C5-C6-C7-C8 18°; C2-C3-C13-C14 96°     1.89
3          C1-C2-C3-O4 125°; C2-C3-O4-C5 -164°; C3-O4-C5-C6 -5°; C5-C6-C7-C8 -22°; C2-C3-C13-C14 -86°  2.06
4          C1-C2-C3-O4 -1°; C2-C3-O4-C5 -175°; C3-O4-C5-C6 170°; C5-C6-C7-C8 -13°; C2-C3-C13-C14 123°  2.97
5          C1-C2-C3-O4 -8°; C2-C3-O4-C5 -82°; C3-O4-C5-C6 7°; C5-C6-C7-C8 1°; C2-C3-C13-C14 138°       3.57

O=C(Nc1ccncc1)N(C(=O)OC1CNCNC1)C1CC1:

conformer  shape                                                                                                                                                     relative energy (kJ/mol)
1          O1-C2-N3-C4 2°; C2-N3-C4-C5 178°; O1-C2-N10-C11 -164°; C2-N10-C11-O12 -17°; N10-C11-O13-C14 171°; O13 on C14 axial; hydrogen bond N3-H···O12 1.78 Å       0.00
2          O1-C2-N3-C4 4°; C2-N3-C4-C5 176°; O1-C2-N10-C11 -162°; C2-N10-C11-O12 -20°; N10-C11-O13-C14 178°; O13 on C14 equatorial; hydrogen bond N3-H···O12 1.79 Å  4.52
3          O1-C2-N3-C4 7°; C2-N3-C4-C5 -9°; O1-C2-N10-C11 -151°; C2-N10-C11-O12 154°; N10-C11-O13-C14 177°; O13 on C14 equatorial                                    22.66
4          O1-C2-N3-C4 -6°; C2-N3-C4-C5 179°; O1-C2-N10-C11 160°; C2-N10-C11-O12 -156°; N10-C11-O13-C14 -169°; O13 on C14 axial                                      24.95

O=C(O)C1CCN(Cl)CC1:

conformer  shape                                                                           relative energy (kJ/mol)
1          O1-C2-O3-H11 1°; O1-C2-C4-C5 9°; C2 on C4 equatorial; Cl8 on N7 equatorial      0.00
2          O1-C2-O3-H11 1°; O1-C2-C4-C5 8°; C2 on C4 axial; Cl8 on N7 equatorial           1.44
3          O1-C2-O3-H11 1°; O1-C2-C4-C5 -114°; C2 on C4 equatorial; Cl8 on N7 axial        6.30
4          O1-C2-O3-H11 0°; O1-C2-C4-C5 120°; C2 on C4 equatorial; Cl8 on N7 axial         9.10
5          O1-C2-O3-H11 179°; O1-C2-C4-C5 106°; C2 on C4 equatorial; Cl8 on N7 equatorial  22.77